**Calculated isomers of C13H11NO2 (gas phase, 298.15 K, from a machine-learned potential, ±1.1 kJ/mol)**

isomer: enthalpy above the lowest of these (kJ/mol)
- C#C[C@H]1C(=O)NC(=O)[C@H]1c1ccc(C)cc1: 6
- C#C[C@H]1C(=O)NC(=O)[C@@H]1c1ccc(C)cc1: 0